Geometry and vibrations (computed, isolated molecules, Å, at the energy minimum)

**NN[C@H]1C[C@@]1(NO)Sc1cc(CO)cc(/N=N/c2cn[nH]c2O)c1, C13H17N7O3S**

41
C13H17N7O3S
N 1.79 -0.29 3.72
N -5.72 -0.98 -3.95
H 0.04 3.93 -0.55
C 0.61 -0.53 0.21
C 1.03 0.80 0.32
H 2.93 -2.60 3.27
H -0.87 -1.85 -0.63
C -3.93 -1.38 -2.74
C -0.84 1.52 -1.00
N -5.69 -2.35 -3.80
H 5.33 -1.78 0.06
H -3.68 1.04 -2.81
C 2.92 -1.16 1.59
H 1.78 1.70 3.36
O -4.51 0.93 -3.34
H 1.90 1.06 0.90
N 1.12 0.96 3.60
C 0.76 3.25 -0.10
C 3.52 -1.82 2.81
N -2.79 -1.22 -2.00
S 1.42 -1.89 0.99
C -0.53 -0.83 -0.53
H -6.45 -0.55 -4.47
C -4.70 -0.38 -3.34
H 3.69 0.38 2.94
H 4.59 -1.96 2.79
O 0.99 3.57 1.27
H 0.15 3.51 1.73
N -2.43 -0.01 -1.89
H 3.43 -0.13 -0.05
H 2.01 -0.42 4.70
C -4.62 -2.58 -3.07
H 1.72 3.40 -0.59
H -1.43 2.31 -1.47
H 0.49 0.88 2.82
O 4.39 -1.82 -0.10
C 0.30 1.83 -0.28
H -4.35 -3.59 -2.80
C -1.25 0.20 -1.13
C 2.97 -0.43 2.94
N 3.90 -0.70 0.65

Vibrational wavenumbers, cm⁻¹: 14, 18, 42, 48, 52, 63, 70, 98, 102, 121, 144, 150, 175, 196, 208, 229, 254, 273, 294, 300, 303, 310, 326, 336, 346, 376, 383, 402, 443, 448, 465, 504, 515, 522, 553, 584, 593, 625, 637, 658, 664, 714, 732, 741, 768, 796, 847, 854, 872, 882, 886, 904, 921, 928, 934, 938, 950, 974, 983, 995, 1000, 1010, 1064, 1069, 1076, 1092, 1125, 1131, 1168, 1186, 1200, 1202, 1220, 1228, 1251, 1268, 1282, 1288, 1311, 1331, 1337, 1366, 1368, 1373, 1407, 1414, 1430, 1446, 1466, 1474, 1483, 1498, 1501, 1504, 1512, 1611, 1622, 1638, 1644, 1684, 3035, 3085, 3099, 3155, 3181, 3203, 3206, 3254, 3260, 3364, 3433, 3488, 3545, 3565, 3680, 3826, 3830
Zero-point energy: 8.676 eV
Entropy at 298.15 K (vibrations below 60 cm^-1 counted as 60): 674.6 J/(mol K)
Rotational constants (GHz): 0.398, 0.098, 0.087

**CC(=O)C[P@H]COC(F)(F)F, C5H8F3O2P**

19
C5H8F3O2P
H 0.87 -2.54 -1.07
H -1.02 2.04 2.93
C -1.06 0.57 1.38
O -0.49 -0.27 2.05
C 0.60 -1.60 -0.58
F 3.03 -0.32 -0.17
C -1.43 0.29 -0.06
H -2.52 2.02 1.95
H -1.05 2.70 1.27
H 1.00 -1.59 0.43
F 3.01 -1.54 -1.94
H -1.44 -1.34 -1.87
H -2.47 0.59 -0.24
F 2.83 0.60 -2.11
P -1.23 -1.50 -0.48
O 1.14 -0.50 -1.34
C -1.43 1.92 1.93
C 2.48 -0.45 -1.38
H -0.81 0.92 -0.70

Vibrational wavenumbers, cm⁻¹: 17, 25, 43, 91, 115, 140, 174, 191, 215, 306, 358, 438, 440, 456, 568, 598, 624, 668, 704, 721, 770, 797, 830, 888, 914, 984, 991, 1012, 1067, 1171, 1186, 1197, 1260, 1277, 1296, 1310, 1369, 1399, 1433, 1473, 1486, 1492, 1764, 2410, 3043, 3048, 3068, 3095, 3116, 3139, 3166
Zero-point energy: 3.617 eV
Entropy at 298.15 K (vibrations below 60 cm^-1 counted as 60): 465.6 J/(mol K)
Rotational constants (GHz): 1.476, 0.522, 0.454

**CS(=O)(=O)COC(=O)[C@H](N)O, C4H9NO5S**

20
C4H9NO5S
H -0.59 -3.08 0.16
H -1.97 -1.62 -1.11
N -0.32 -2.11 0.02
C -0.13 1.81 -0.28
H -0.80 2.57 0.08
H -0.52 1.70 2.65
O -0.59 -2.40 -2.36
H -0.37 0.01 2.04
O 0.40 0.09 -2.28
O 1.73 2.73 1.28
O 1.90 0.37 0.50
C -0.37 -0.22 -1.42
H 0.40 2.13 -1.17
H 0.69 -2.07 -0.01
O -0.87 0.62 -0.49
C 0.16 0.91 2.34
C -0.89 -1.64 -1.22
S 1.12 1.47 0.97
H 0.88 0.69 3.12
H 0.14 -1.96 -2.81

Vibrational wavenumbers, cm⁻¹: 42, 53, 75, 97, 182, 204, 226, 266, 272, 315, 338, 352, 370, 399, 447, 470, 523, 549, 669, 700, 770, 794, 858, 871, 957, 983, 1015, 1045, 1115, 1130, 1174, 1198, 1230, 1265, 1288, 1333, 1358, 1388, 1403, 1452, 1463, 1470, 1493, 1671, 1821, 3056, 3090, 3093, 3166, 3173, 3176, 3497, 3594, 3762
Zero-point energy: 4.135 eV
Entropy at 298.15 K (vibrations below 60 cm^-1 counted as 60): 454.9 J/(mol K)
Rotational constants (GHz): 2.034, 0.604, 0.557

**C=C[C@H]1NC[C@H]2NC[C@@H](NC)[C@@]23CNCN[C@H]13, C12H23N5**

40
C12H23N5
C 1.79 -0.63 -0.79
C -0.55 -2.63 0.35
C 0.78 0.84 -2.49
H 2.41 2.41 2.53
H 0.58 0.05 -3.23
C 0.83 0.67 1.14
H 0.90 2.32 0.02
H -4.78 0.63 -1.95
H 0.05 -3.03 -0.47
H 2.69 -0.69 -0.19
H -0.76 -3.47 1.02
C -1.94 -0.65 -0.39
C 0.53 -0.39 0.07
H 1.46 0.10 3.17
C -0.58 -0.25 -0.96
N -1.84 -2.11 -0.15
N 1.97 0.46 -1.76
H 2.74 0.03 1.95
H 2.08 3.76 1.45
H -2.98 -0.99 -2.29
C 1.68 -0.17 2.13
H -1.22 1.21 -2.23
C 0.15 -1.49 1.06
C 1.69 2.81 1.82
H -2.15 -0.07 0.51
H -0.40 -1.06 -1.69
H -0.13 0.94 1.63
C -3.04 -0.40 -1.38
C -4.02 0.48 -1.20
H -4.09 1.06 -0.29
N 1.36 -1.60 1.85
H 1.69 -1.57 -1.33
H 2.30 1.26 -1.23
H 1.19 -2.09 2.72
N 1.51 1.89 0.71
H -2.58 -2.38 0.48
H 0.76 3.01 2.37
H -0.65 -1.07 1.68
N -0.41 1.03 -1.64
H 0.99 1.77 -3.02

Vibrational wavenumbers, cm⁻¹: 65, 73, 110, 128, 156, 182, 186, 218, 222, 246, 258, 287, 312, 337, 356, 371, 387, 415, 451, 488, 509, 522, 554, 576, 624, 638, 657, 691, 746, 779, 826, 862, 877, 903, 921, 930, 942, 949, 970, 977, 990, 1004, 1018, 1023, 1029, 1059, 1068, 1073, 1096, 1117, 1140, 1150, 1165, 1174, 1177, 1197, 1203, 1214, 1223, 1239, 1246, 1255, 1285, 1294, 1306, 1320, 1331, 1338, 1341, 1351, 1358, 1369, 1372, 1423, 1423, 1439, 1441, 1460, 1462, 1464, 1474, 1480, 1486, 1493, 1504, 1509, 1521, 1522, 1525, 1538, 1690, 2878, 2904, 2930, 2963, 2965, 2983, 3034, 3035, 3047, 3078, 3081, 3093, 3098, 3126, 3129, 3140, 3154, 3235, 3480, 3482, 3530, 3535, 3552
Zero-point energy: 9.890 eV
Entropy at 298.15 K (vibrations below 60 cm^-1 counted as 60): 506.1 J/(mol K)
Rotational constants (GHz): 0.637, 0.421, 0.356